Bond strengths (calculated, gas phase, 298.15 K, ±1.7 kJ/mol)

CC(N)CCBr:

| bond | radicals formed | bond dissociation enthalpy (kJ/mol) |
| --- | --- | --- |
| C-Br | [CH2]CC(C)N + bromine atom ([Br]) | 298.4 |
| C-C | C[CH]N + [CH2]CBr | 339.5 |
| C-C | methyl radical ([CH3]) + N[CH]CCBr | 347.2 |
| C-N | C[CH]CCBr + amino radical ([NH2]) | 362.8 |
| C-C | [CH2]C(C)N + [CH2]Br | 380.5 |
| C-H | C[C](N)CCBr + hydrogen atom ([H]) | 385.1 |
| C-H | CC(N)[CH]CBr + hydrogen atom ([H]) | 406.3 |
| C-H | CC(N)C[CH]Br + hydrogen atom ([H]) | 411.5 |
| N-H | CC([NH])CCBr + hydrogen atom ([H]) | 418.5 |
| C-H | [CH2]C(N)CCBr + hydrogen atom ([H]) | 426.6 |

C=NCC#N:

| bond | radicals formed | bond dissociation enthalpy (kJ/mol) |
| --- | --- | --- |
| C-N | C=[N] + [CH2]C#N | 262.5 |
| C-H | C=N[CH]C#N + hydrogen atom ([H]) | 345.1 |
| C-H | [CH]=NCC#N + hydrogen atom ([H]) | 411.3 |
| C-C | [CH2]N=C + [C]#N | 437.2 |

BrCC1CC1:

| bond | radicals formed | bond dissociation enthalpy (kJ/mol) |
| --- | --- | --- |
| C-Br | bromine atom ([Br]) + [CH2]C1CC1 | 287.7 |
| C-H | Br[CH]C1CC1 + hydrogen atom ([H]) | 404.7 |
| C-C | [CH2]Br + [CH]1CC1 | 415.2 |
| C-H | BrC[C]1CC1 + hydrogen atom ([H]) | 436.3 |
| C-H | BrCC1[CH]C1 + hydrogen atom ([H]) | 455.7 |